Reaction thermochemistry, calculated (gas phase, 298.15 K, ±0.6 to 1.3 kcal/mol)

reaction	type	heat of reaction (kcal/mol)	Gibbs energy of reaction (kcal/mol)
CN(C)c1nnc[nH]1 + chlorine (ClCl) ⇌ CN(C)c1nnc(Cl)[nH]1 + hydrogen chloride (Cl)	chlorination of the aromatic ring	-26.6	-26.1
CN(C)c1nncc2cnccc12 + chlorine (ClCl) ⇌ CN(C)c1nncc2c(Cl)nccc12 + hydrogen chloride (Cl)	chlorination of the aromatic ring	-30.2	-29.6
CN(C)c1nncs1 + nitric acid (O[N+](=O)[O-]) ⇌ CN(C)c1nnc([N+](=O)[O-])s1 + water (O)	nitration of the aromatic ring with nitric acid	-22.8	-21.9
CN(C)c1nnn[nH]1 + chlorine (ClCl) ⇌ CN(CCl)c1nnn[nH]1 + hydrogen chloride (Cl)	chlorination of a saturated carbon	-31.3	-30.7
CN(C)c1nnnc2c1SC(OCO)CC2 ⇌ CN(C)c1nnnc2c1SC(OC=O)CC2 + hydrogen ([H][H])	loss of hydrogen from the alcohol	4.1	-4.4
CN(C)c1nnnc2ccc(F)c(C(NB(O)O)C3CCCC3)c12 + nitric acid (O[N+](=O)[O-]) ⇌ CN(C)c1nnnc2cc([N+](=O)[O-])c(F)c(C(NB(O)O)C3CCCC3)c12 + water (O)	nitration of the aromatic ring with nitric acid	-20.8	-19.3